Conformers (computed, gas phase, atoms numbered as in the SMILES, hydrogens last, from a machine-learned potential, ±0.4 kJ/mol)

C#C/C=C/N(C)CC=C

conformer: shape | ΔE (kJ/mol)
1: C3-C4-N5-C6 -7°; C4-N5-C7-C8 84°; N5-C7-C8-C9 120° | 0.00
2: C3-C4-N5-C6 5°; C4-N5-C7-C8 -82°; N5-C7-C8-C9 10° | 0.21
3: C3-C4-N5-C6 157°; C4-N5-C7-C8 77°; N5-C7-C8-C9 121° | 3.11
4: C3-C4-N5-C6 8°; C4-N5-C7-C8 -74°; N5-C7-C8-C9 120° | 3.53

C=CC/C=C\C(=C)CF

1: C1-C2-C3-C4 10°; C2-C3-C4-C5 -104°; C4-C5-C6-C7 44°; C5-C6-C8-F9 -174° | 0.00
2: C1-C2-C3-C4 -10°; C2-C3-C4-C5 92°; C4-C5-C6-C7 -178°; C5-C6-C8-F9 73° | 0.77
3: C1-C2-C3-C4 116°; C2-C3-C4-C5 132°; C4-C5-C6-C7 46°; C5-C6-C8-F9 -176° | 3.19
4: C1-C2-C3-C4 112°; C2-C3-C4-C5 106°; C4-C5-C6-C7 177°; C5-C6-C8-F9 -61° | 3.72
5: C1-C2-C3-C4 -15°; C2-C3-C4-C5 126°; C4-C5-C6-C7 51°; C5-C6-C8-F9 -174° | 3.85

CS(=O)(=O)[C@@H](O)CC(=O)CC(N)=O

1: C1-S2-C5-O6 50°; S2-C5-O6-H18 57°; S2-C5-C7-C8 -67°; C5-C7-C8-O9 122°; C7-C8-C10-C11 101°; hydrogen bond O6-H···O13 1.77 Å | 0.00
2: C1-S2-C5-O6 46°; S2-C5-O6-H18 93°; S2-C5-C7-C8 -73°; C5-C7-C8-O9 -51°; C7-C8-C10-C11 59°; hydrogen bond O6-H···O9 1.85 Å | 0.09
3: C1-S2-C5-O6 52°; S2-C5-O6-H18 87°; S2-C5-C7-C8 178°; C5-C7-C8-O9 -113°; C7-C8-C10-C11 45°; hydrogen bond O6-H···O13 1.79 Å | 1.36

CC(C)[C@@H]1CCC[C@@H]1C(N)=O

1: C1-C2-C4-C5 -61°; C7-C8-C9-N10 108°; C8-C9-N10-H27 -172° | 0.00
2: C1-C2-C4-C5 -55°; C7-C8-C9-N10 -35°; C8-C9-N10-H27 174° | 4.94
3: C1-C2-C4-C5 -85°; C7-C8-C9-N10 144°; C8-C9-N10-H27 -2° | 9.73
4: C1-C2-C4-C5 179°; C7-C8-C9-N10 -37°; C8-C9-N10-H27 174° | 15.26